**Geometry and vibrations, computed (isolated molecules, Å, at the energy minimum)**

OC[C@H](CC(F)(F)F)C1CC1, C7H11F3O:

22
OC[C@H](CC(F)(F)F)C1CC1
C 1.742 1.847 -0.527
H 1.584 1.785 -1.594
C -0.095 0.031 -0.288
H 2.651 -0.177 -0.476
C 2.387 0.665 0.148
F -2.474 -1.866 0.158
C -0.229 -1.227 0.571
H 0.742 -1.714 0.651
C -1.415 0.770 -0.498
H -2.083 0.200 -1.145
H -0.551 -0.967 1.579
H 0.275 -0.261 -1.276
C 0.926 0.942 0.346
H -1.202 1.718 -0.991
H -2.621 0.349 0.963
O -2.057 1.088 0.728
F -1.088 -3.408 0.728
H 1.981 2.833 -0.159
C -1.188 -2.260 0.050
H 3.064 0.854 0.966
H 0.631 1.343 1.308
F -0.980 -2.544 -1.241

Frequencies (harmonic, cm-1): 44, 75, 99, 116, 134, 200, 234, 297, 316, 332, 368, 379, 477, 543, 560, 634, 673, 773, 818, 837, 844, 900, 932, 954, 968, 1001, 1050, 1061, 1078, 1118, 1143, 1147, 1164, 1202, 1206, 1225, 1255, 1282, 1299, 1307, 1368, 1400, 1403, 1422, 1442, 1475, 1487, 1515, 1521, 3031, 3055, 3073, 3106, 3125, 3139, 3145, 3166, 3227, 3241, 3857
Zero-point energy: 468.0 kJ/mol
Entropy at 298.15 K (vibrations below 60 cm^-1 counted as 60): 437.9 J/(mol K)
Rotational constants (GHz): 1.694, 0.689, 0.571

OC[C@H](CC(F)(F)F)c1ccc(Cl)cc1, C10H10ClF3O:

25
OC[C@H](CC(F)(F)F)c1ccc(Cl)cc1
C 0.420 1.094 0.316
C 0.133 -0.383 0.181
H 0.290 2.640 1.813
H -2.005 -0.193 0.371
H 1.498 1.241 0.222
H -1.070 1.513 1.825
O 0.692 0.907 2.738
C 0.934 -2.658 -0.079
Cl -0.692 -4.812 -0.150
C -0.374 -3.117 -0.019
H 2.194 -0.929 -0.026
C -0.280 1.955 -0.736
F 1.547 1.883 -2.224
C 1.176 -1.292 0.025
C -1.434 -2.234 0.145
C -1.172 -0.874 0.246
H -0.120 3.010 -0.516
H 1.746 -3.358 -0.208
C 0.017 1.591 1.706
H -2.445 -2.610 0.189
H 0.487 -0.029 2.657
C 0.218 1.737 -2.140
F -0.330 2.624 -2.981
F -0.074 0.520 -2.609
H -1.356 1.778 -0.745

Frequencies (harmonic, cm-1): 21, 34, 46, 82, 110, 139, 168, 190, 223, 300, 322, 324, 352, 376, 385, 415, 483, 498, 542, 544, 611, 638, 646, 667, 739, 787, 842, 844, 855, 911, 965, 983, 1001, 1034, 1065, 1077, 1102, 1119, 1123, 1148, 1182, 1200, 1209, 1233, 1278, 1299, 1309, 1320, 1335, 1385, 1396, 1418, 1430, 1448, 1482, 1515, 1532, 1621, 1647, 2999, 3064, 3070, 3098, 3120, 3174, 3185, 3212, 3214, 3813
Zero-point energy: 489.9 kJ/mol
Entropy at 298.15 K (vibrations below 60 cm^-1 counted as 60): 500.9 J/(mol K)
Rotational constants (GHz): 0.778, 0.301, 0.247

OC[C@H](CC(F)F)C(F)F, C5H8F4O:

18
OC[C@H](CC(F)F)C(F)F
H -1.456 -1.536 0.937
C 1.981 0.434 -0.314
C -0.875 0.298 -1.063
F -1.042 -0.434 2.541
O -0.647 -1.016 -1.559
C -0.441 0.322 0.394
F 1.943 1.792 -0.183
H 1.012 -1.280 0.422
H -1.027 -1.085 -2.435
F 3.234 0.038 0.031
F -2.655 0.036 1.145
C 0.978 -0.206 0.603
H -0.505 1.353 0.747
H 1.837 0.198 -1.366
H 1.297 -0.022 1.627
H -1.930 0.566 -1.131
C -1.402 -0.490 1.231
H -0.300 1.034 -1.628

Frequencies (harmonic, cm-1): 55, 67, 86, 114, 131, 230, 251, 277, 326, 347, 422, 502, 524, 560, 579, 668, 853, 911, 968, 1024, 1090, 1107, 1117, 1133, 1157, 1160, 1184, 1215, 1259, 1287, 1301, 1358, 1385, 1402, 1414, 1438, 1455, 1459, 1489, 1544, 3035, 3074, 3079, 3084, 3109, 3114, 3136, 3864
Zero-point energy: 360.9 kJ/mol
Entropy at 298.15 K (vibrations below 60 cm^-1 counted as 60): 427.6 J/(mol K)
Rotational constants (GHz): 1.883, 0.757, 0.645

OC[C@H](CC1CC1)c1ccncc1, C11H15NO:

28
OC[C@H](CC1CC1)c1ccncc1
H -2.058 -2.303 0.927
H -2.876 2.148 2.027
C 3.163 1.144 -0.793
H -0.220 -1.664 2.218
C 0.083 -0.978 0.194
C -2.992 0.928 -0.969
H -3.616 1.028 -1.848
O -1.289 -2.878 0.917
C -2.582 1.547 1.177
C -1.898 0.070 -0.983
C 1.726 0.802 -0.532
H 2.605 -0.694 -1.911
H -1.667 -0.500 -1.873
C 2.377 0.358 -1.810
H 3.411 2.167 -1.027
C 1.384 -0.233 0.505
H 2.198 -0.963 0.560
H 1.019 1.617 -0.619
H 1.316 0.233 1.492
N -3.345 1.665 0.086
H 3.910 0.613 -0.221
H -0.902 0.680 2.179
H 2.101 0.853 -2.728
H 0.178 -1.444 -0.790
H 0.697 -2.776 1.200
C -1.103 -0.048 0.153
C -1.471 0.718 1.259
C -0.150 -2.092 1.212

Frequencies (harmonic, cm-1): 26, 43, 70, 80, 125, 166, 206, 232, 290, 319, 342, 385, 401, 443, 498, 558, 604, 677, 763, 763, 783, 813, 837, 840, 887, 899, 938, 981, 982, 1003, 1005, 1011, 1049, 1062, 1075, 1088, 1095, 1095, 1118, 1139, 1157, 1199, 1203, 1229, 1231, 1244, 1253, 1274, 1286, 1352, 1358, 1382, 1404, 1423, 1433, 1448, 1474, 1488, 1514, 1520, 1531, 1608, 1646, 3003, 3018, 3045, 3063, 3099, 3139, 3145, 3160, 3169, 3171, 3188, 3192, 3226, 3240, 3819
Zero-point energy: 634.2 kJ/mol
Entropy at 298.15 K (vibrations below 60 cm^-1 counted as 60): 465.7 J/(mol K)
Rotational constants (GHz): 1.018, 0.569, 0.441